Electron affinities of radicals, calculated (gas phase, 298.15 K, ±3 kJ/mol):

{"radical": "C#Cc1nsc(S(N)(=O)=O)c1C([S])Nc1nnsn1", "anion": "C#Cc1nsc(S(N)(=O)=O)c1C([S-])Nc1nnsn1", "electron_affinity_kj_per_mol": 332.3}
{"radical": "C#Cc1nsc(S(N)(=O)=O)c1C(S)[N]c1nnsn1", "anion": "C#Cc1nsc(S(N)(=O)=O)c1C(S)[N-]c1nnsn1", "electron_affinity_kj_per_mol": 362.4}
{"radical": "[C]#Cc1nsc(S(N)(=O)=O)c1C(S)Nc1nnsn1", "anion": "[C-]#Cc1nsc(S(N)(=O)=O)c1C(S)Nc1nnsn1", "electron_affinity_kj_per_mol": 399.4}
{"radical": "C#Cc1nsc(S([NH])(=O)=O)c1C(S)Nc1nnsn1", "anion": "C#Cc1nsc(S([NH-])(=O)=O)c1C(S)Nc1nnsn1", "electron_affinity_kj_per_mol": 448.1}